**Conformers, calculated (isolated molecules, atoms numbered as in the SMILES, hydrogens last, from a machine-learned potential, ±0.1 kcal/mol)**

CCOCc1coc([C@@H](C)O[C@@]2(CNc3cn[nH]n3)CCOC2)n1:

conformer: shape | relative energy (kcal/mol)
1: C1-C2-O3-C4 -68°; C2-O3-C4-C5 95°; O3-C4-C5-C6 29°; O7-C8-C9-C10 93°; C8-C9-O11-C12 82° | 0.00
2: C1-C2-O3-C4 -71°; C2-O3-C4-C5 -170°; O3-C4-C5-C6 5°; O7-C8-C9-C10 -59°; C8-C9-O11-C12 61° | 0.09
3: C1-C2-O3-C4 72°; C2-O3-C4-C5 172°; O3-C4-C5-C6 -4°; O7-C8-C9-C10 -64°; C8-C9-O11-C12 83° | 1.03
4: C1-C2-O3-C4 73°; C2-O3-C4-C5 174°; O3-C4-C5-C6 0°; O7-C8-C9-C10 -56°; C8-C9-O11-C12 106° | 1.84
5: C1-C2-O3-C4 178°; C2-O3-C4-C5 77°; O3-C4-C5-C6 92°; O7-C8-C9-C10 156°; C8-C9-O11-C12 -49°; hydrogen bond N14-H···N24 2.07 Å | 2.96

CCOCc1coc([C@@H](C)O[C@]2(CNc3cn[nH]n3)CCOC2)n1:

1: C1-C2-O3-C4 -180°; C2-O3-C4-C5 179°; O3-C4-C5-C6 0°; O7-C8-C9-C10 172°; C8-C9-O11-C12 129°; hydrogen bond N14-H···O22 2.16 Å | 0.00
2: C1-C2-O3-C4 175°; C2-O3-C4-C5 -81°; O3-C4-C5-C6 -16°; O7-C8-C9-C10 -61°; C8-C9-O11-C12 76° | 0.31
3: C1-C2-O3-C4 -69°; C2-O3-C4-C5 -167°; O3-C4-C5-C6 5°; O7-C8-C9-C10 -49°; C8-C9-O11-C12 109° | 0.68
4: C1-C2-O3-C4 -71°; C2-O3-C4-C5 -170°; O3-C4-C5-C6 3°; O7-C8-C9-C10 145°; C8-C9-O11-C12 62°; hydrogen bond N14-H···O22 2.13 Å | 0.73
5: C1-C2-O3-C4 -179°; C2-O3-C4-C5 -180°; O3-C4-C5-C6 3°; O7-C8-C9-C10 80°; C8-C9-O11-C12 87° | 0.85

CCOCc1nc(N)cc2c(Cl)[nH]nc12:

1: C1-C2-O3-C4 -178°; C2-O3-C4-C5 -73°; O3-C4-C5-N6 100°; N6-C7-N8-H23 153° | 0.00
2: C1-C2-O3-C4 -174°; C2-O3-C4-C5 -71°; O3-C4-C5-N6 101°; N6-C7-N8-H23 -155° | 0.08
3: C1-C2-O3-C4 180°; C2-O3-C4-C5 77°; O3-C4-C5-N6 3°; N6-C7-N8-H23 155° | 0.20
4: C1-C2-O3-C4 179°; C2-O3-C4-C5 171°; O3-C4-C5-N6 102°; N6-C7-N8-H23 -23° | 0.40
5: C1-C2-O3-C4 -79°; C2-O3-C4-C5 -74°; O3-C4-C5-N6 101°; N6-C7-N8-H23 22° | 1.16

CCOCc1nc2c(c3cccc(Cl)c13)C[C@@H](NC)SCC2:

1: C1-C2-O3-C4 177°; C2-O3-C4-C5 68°; O3-C4-C5-N6 -114°; C16-C17-N18-C19 -173° | 0.00
2: C1-C2-O3-C4 -176°; C2-O3-C4-C5 -66°; O3-C4-C5-N6 117°; C16-C17-N18-C19 60° | 0.60
3: C1-C2-O3-C4 -179°; C2-O3-C4-C5 174°; O3-C4-C5-N6 116°; C16-C17-N18-C19 -72° | 1.44
4: C1-C2-O3-C4 -178°; C2-O3-C4-C5 -68°; O3-C4-C5-N6 116°; C16-C17-N18-C19 -76° | 2.72
5: C1-C2-O3-C4 -63°; C2-O3-C4-C5 -60°; O3-C4-C5-N6 116°; C16-C17-N18-C19 -73° | 3.12